# Vibrations of CC/C=C\[C@H]1C[C@H]1S, C7H12S (computed, isolated molecules, harmonic)

Frequencies (harmonic, cm-1): 26, 37, 119, 176, 216, 237, 257, 299, 362, 421, 548, 593, 676, 761, 799, 826, 839, 890, 906, 937, 998, 1038, 1045, 1067, 1073, 1099, 1122, 1133, 1198, 1226, 1281, 1304, 1326, 1337, 1363, 1413, 1466, 1488, 1493, 1506, 1514, 1711, 2691, 3032, 3038, 3088, 3116, 3120, 3138, 3144, 3170, 3173, 3187, 3239
Zero-point energy: 450 kJ/mol
Entropy at 298.15 K (vibrations below 60 cm^-1 counted as 60): 404.7 J/(mol K)
Rotational constants (GHz): 4.094, 0.709, 0.654